## Computed conformers (isolated molecules, atoms numbered as in the SMILES, hydrogens last, ±0.4 kJ/mol)

### Cc1ccc([C@H]2CC[C@H](C(C)(C)C)C2=O)cc1

conformer: shape | energy above the lowest (kJ/mol)
1: C4-C5-C6-C7 -67°; C8-C9-C10-C11 167° | 0.00
2: C4-C5-C6-C7 -6°; C8-C9-C10-C11 -180° | 8.63
3: C4-C5-C6-C7 -95°; C8-C9-C10-C11 62° | 11.86

### Cc1ccc([C@H]2CC[C@@H](C(C)(C)C)C2=O)cc1

1: C4-C5-C6-C7 -179°; C8-C9-C10-C11 -49° | 0.00
2: C4-C5-C6-C7 -80°; C8-C9-C10-C11 -169° | 6.59
3: C4-C5-C6-C7 110°; C8-C9-C10-C11 180° | 8.50
4: C4-C5-C6-C7 175°; C8-C9-C10-C11 59° | 8.68
5: C4-C5-C6-C7 -16°; C8-C9-C10-C11 57° | 8.68

### CC(=O)Oc1c[nH]c2ccccc12

1: C1-C2-O4-C5 178°; C2-O4-C5-C6 -1° | 0.00
2: C1-C2-O4-C5 179°; C2-O4-C5-C6 -120° | 6.96
3: C1-C2-O4-C5 -5°; C2-O4-C5-C6 105° | 18.75